# Computed reaction thermochemistry (isolated molecules, 298.15 K, ±3 kJ/mol)

reaction	ΔH (kJ/mol)
C#CCNC(=O)CC(N)=O + methane, C -> C#CCNC(C)=O + acetamide, CC(N)=O	18
C#CCNC(=O)CC(N)=O + hydrogen, [H][H] -> C=CCNC(=O)CC(N)=O	-177
C#CCNC(=O)CC(N)=O + methane, C -> C#CCNC(=O)CC + formamide, NC=O	43
C#CCNC(=O)CC(N)=O + water, O -> aminomethylacetylene, C#CCN + NC(=O)CC(=O)O	27